**Computed conformers (gas phase, atoms numbered as in the SMILES, hydrogens last, ±0.004 eV)**

c1cc2c(s1)[C@H]1OCCC[C@@H]1N2:

conformer	shape	ΔE (eV)
1	C4 on C6 equatorial; N12 on C11 equatorial	0.000
2	differs in other angles	0.231
3	differs in other angles	0.318

c1cc2c(s1)CN(C[C@]13CCOC[C@H]1NCS3)CS2:

conformer	shape	ΔE (eV)
1	C6-N7-C8-C9 103°; N7-C8-C9-C10 178°; C8 on C9 equatorial; S17 on C9 axial; N15 on C14 equatorial; hydrogen bond N15-H···N7 2.25 Å	0.000
2	C6-N7-C8-C9 120°; N7-C8-C9-C10 -62°; C8 on C9 equatorial; S17 on C9 axial; N15 on C14 equatorial	0.031
3	C6-N7-C8-C9 105°; N7-C8-C9-C10 171°	0.135
4	C6-N7-C8-C9 114°; N7-C8-C9-C10 -66°	0.161

c1cc2c(s1)CN(C[C@]13CCOC[C@@H]1NCS3)CS2:

conformer	shape	ΔE (eV)
1	C6-N7-C8-C9 -112°; N7-C8-C9-C10 -64°; C8 on C9 axial; S17 on C9 equatorial; N15 on C14 equatorial	0.000
2	C6-N7-C8-C9 -73°; N7-C8-C9-C10 -39°; C8 on C9 axial; S17 on C9 equatorial; N15 on C14 equatorial	0.105
3	C6-N7-C8-C9 -142°; N7-C8-C9-C10 164°; hydrogen bond N15-H···N7 2.21 Å	0.120
4	C6-N7-C8-C9 -109°; N7-C8-C9-C10 -169°; C8 on C9 axial; S17 on C9 equatorial; N15 on C14 equatorial	0.133
5	C6-N7-C8-C9 -106°; N7-C8-C9-C10 -171°; C8 on C9 axial; S17 on C9 equatorial; N15 on C14 equatorial	0.134

c1cc2c(s1)NCCCC2:

conformer	shape	ΔE (eV)
1	differs in other angles	0.000
2	differs in other angles	0.092
3	differs in other angles	0.199

c1cc2c(s1)NCNCC2:

conformer	shape	ΔE (eV)
1	differs in other angles	0.000
2	differs in other angles	0.129

c1cc2c(s1)OC[C@H]1NCCC[C@H]1CC2:

conformer	shape	ΔE (eV)
1	C7 on C8 equatorial; C14 on C13 axial	0.000
2	C7 on C8 equatorial; C14 on C13 axial	0.002
3	C7 on C8 axial; C14 on C13 equatorial	0.067
4	differs in other angles	0.281
5	differs in other angles	0.293